Computed positions (Å), relaxed molecules. Atoms in the order of the SMILES, hydrogens last

CS(=O)(=O)[C@@H](O)[C@H](O)CF:

atom x y z
C1 -0.38 -2.52 -1.15
S2 -0.06 -1.54 0.27
O3 -1.27 -1.47 1.06
O4 1.16 -1.99 0.89
C5 0.23 0.12 -0.39
O6 -0.78 0.46 -1.28
C7 0.27 1.08 0.81
O8 -1.05 1.33 1.26
C9 0.83 2.42 0.40
F10 2.13 2.25 -0.03
H11 -1.23 -2.10 -1.68
H12 0.51 -2.54 -1.78
H13 -0.60 -3.52 -0.78
H14 1.19 0.09 -0.90
H15 -1.50 0.83 -0.75
H16 0.89 0.65 1.60
H17 -1.40 0.50 1.61
H18 0.83 3.10 1.26
H19 0.25 2.85 -0.41

Bonds of each atom but hydrogen, with their lengths:
C1: S2 1.75, H11 1.09, H12 1.09, H13 1.09
S2: C1 1.75, O3 1.45, O4 1.44, C5 1.81
O3: S2 1.45
O4: S2 1.44
C5: S2 1.81, O6 1.39, C7 1.54, H14 1.09
O6: C5 1.39, H15 0.97
C7: C5 1.54, O8 1.42, C9 1.51, H16 1.09
O8: C7 1.42, H17 0.97
C9: C7 1.51, F10 1.38, H18 1.10, H19 1.09
F10: C9 1.38

C5 [C@@H]: H14, O6, C7 clockwise seen from S2
C7 [C@H]: H16, O8, C9 anticlockwise seen from C5

C#Cc1ccc(-c2ccc(N)cc2)cc1:

atom x y z
C1 4.95 3.25 1.42
C2 3.96 2.61 1.14
C3 2.80 1.85 0.81
C4 2.83 0.46 0.84
C5 1.70 -0.28 0.51
C6 0.51 0.35 0.16
C7 -0.70 -0.44 -0.18
C8 -0.99 -1.63 0.48
C9 -2.12 -2.37 0.17
C10 -2.99 -1.94 -0.83
N11 -4.16 -2.66 -1.12
C12 -2.71 -0.75 -1.50
C13 -1.58 -0.02 -1.18
C14 0.48 1.75 0.14
C15 1.60 2.49 0.46
H16 5.82 3.81 1.66
H17 3.75 -0.05 1.10
H18 1.76 -1.36 0.51
H19 -0.34 -1.97 1.28
H20 -2.33 -3.28 0.71
H21 -4.52 -2.52 -2.05
H22 -4.11 -3.64 -0.88
H23 -3.37 -0.41 -2.29
H24 -1.37 0.89 -1.73
H25 -0.44 2.26 -0.10
H26 1.57 3.57 0.45

Bonds of each atom but hydrogen, with their lengths:
C1: C2 1.21, H16 1.06
C2: C1 1.21, C3 1.43
C3: C2 1.43, C4 1.39, C15 1.40
C4: C3 1.39, C5 1.39, H17 1.08
C5: C4 1.39, C6 1.39, H18 1.08
C6: C5 1.39, C7 1.48, C14 1.40
C7: C6 1.48, C8 1.39, C13 1.40
C8: C7 1.39, C9 1.39, H19 1.09
C9: C8 1.39, C10 1.39, H20 1.08
C10: C9 1.39, N11 1.40, C12 1.39
N11: C10 1.40, H21 1.01, H22 1.01
C12: C10 1.39, C13 1.38, H23 1.08
C13: C7 1.40, C12 1.38, H24 1.08
C14: C6 1.40, C15 1.38, H25 1.08
C15: C3 1.40, C14 1.38, H26 1.08

C[Si](C)(C)CC(=N)c1ccc([N+](=O)[O-])cc1:

atom x y z
C1 -3.40 -1.89 0.05
Si2 -2.04 -0.82 -0.66
C3 -0.49 -1.84 -0.93
C4 -2.57 -0.05 -2.27
C5 -1.71 0.58 0.58
C6 -0.59 1.47 0.14
N7 -0.75 2.52 -0.58
C8 0.81 1.11 0.50
C9 1.86 1.77 -0.15
C10 3.18 1.46 0.13
C11 3.45 0.49 1.09
N12 4.84 0.16 1.40
O13 5.04 -0.68 2.26
O14 5.71 0.74 0.77
C15 2.44 -0.17 1.76
C16 1.12 0.14 1.45
H17 -4.30 -1.31 0.22
H18 -3.10 -2.34 0.99
H19 -3.65 -2.70 -0.64
H20 -0.15 -2.30 0.00
H21 0.32 -1.23 -1.32
H22 -0.69 -2.63 -1.65
H23 -3.49 0.53 -2.14
H24 -1.80 0.62 -2.66
H25 -2.76 -0.81 -3.02
H26 -2.63 1.17 0.64
H27 -1.54 0.15 1.57
H28 -1.74 2.67 -0.77
H29 1.62 2.52 -0.89
H30 4.00 1.96 -0.36
H31 2.68 -0.92 2.50
H32 0.33 -0.38 1.97

Bonds of each atom but hydrogen, with their lengths:
C1: Si2 1.87, H17 1.08, H18 1.08, H19 1.09
Si2: C1 1.87, C3 1.88, C4 1.86, C5 1.90
C3: Si2 1.88, H20 1.09, H21 1.09, H22 1.09
C4: Si2 1.86, H23 1.10, H24 1.09, H25 1.08
C5: Si2 1.90, C6 1.50, H26 1.09, H27 1.09
C6: C5 1.50, N7 1.28, C8 1.49
N7: C6 1.28, H28 1.02
C8: C6 1.49, C9 1.40, C16 1.39
C9: C8 1.40, C10 1.38, H29 1.08
C10: C9 1.38, C11 1.39, H30 1.08
C11: C10 1.39, N12 1.46, C15 1.38
N12: C11 1.46, O13 1.22, O14 1.22
O13: N12 1.22
O14: N12 1.22
C15: C11 1.38, C16 1.39, H31 1.08
C16: C8 1.39, C15 1.39, H32 1.08

COc1ccc(/N=C/C=C/NC(C)=O)cc1:

atom x y z
C1 1.42 -3.22 -5.42
O2 2.01 -2.22 -4.61
C3 1.41 -1.97 -3.41
C4 2.02 -0.99 -2.62
C5 1.48 -0.65 -1.39
C6 0.33 -1.29 -0.92
N7 -0.25 -1.02 0.34
C8 -0.25 0.20 0.75
C9 -0.78 0.55 2.05
C10 -0.77 1.82 2.47
N11 -1.25 2.24 3.70
C12 -1.22 3.56 4.10
C13 -1.83 3.83 5.44
O14 -0.76 4.43 3.39
C15 -0.25 -2.29 -1.69
C16 0.27 -2.62 -2.94
H17 0.39 -2.96 -5.68
H18 1.43 -4.19 -4.92
H19 2.02 -3.27 -6.32
H20 2.91 -0.51 -2.99
H21 1.98 0.08 -0.78
H22 0.14 1.02 0.13
H23 -1.16 -0.26 2.66
H24 -0.38 2.63 1.87
H25 -1.64 1.55 4.32
H26 -2.82 4.26 5.30
H27 -1.22 4.56 5.96
H28 -1.92 2.94 6.06
H29 -1.12 -2.81 -1.32
H30 -0.21 -3.39 -3.53

Bonds of each atom but hydrogen, with their lengths:
C1: O2 1.42, H17 1.09, H18 1.09, H19 1.08
O2: C1 1.42, C3 1.36
C3: O2 1.36, C4 1.40, C16 1.39
C4: C3 1.40, C5 1.39, H20 1.08
C5: C4 1.39, C6 1.40, H21 1.07
C6: C5 1.40, N7 1.41, C15 1.39
N7: C6 1.41, C8 1.29
C8: N7 1.29, C9 1.45, H22 1.10
C9: C8 1.45, C10 1.34, H23 1.08
C10: C9 1.34, N11 1.39, H24 1.08
N11: C10 1.39, C12 1.38, H25 1.01
C12: N11 1.38, C13 1.50, O14 1.21
C13: C12 1.50, H26 1.09, H27 1.08, H28 1.09
O14: C12 1.21
C15: C6 1.39, C16 1.39, H29 1.08
C16: C3 1.39, C15 1.39, H30 1.08

N7=C8 E: C6 and C9 on opposite sides
C9=C10 E: C8 and N11 on opposite sides

N#Cc1ccc(/C=C\Oc2ccccc2)cc1:

atom x y z
N1 -6.72 0.92 -0.41
C2 -5.65 0.47 -0.34
C3 -4.34 -0.08 -0.25
C4 -4.17 -1.45 0.00
C5 -2.90 -1.98 0.08
C6 -1.76 -1.18 -0.09
C7 -0.45 -1.83 -0.01
C8 0.77 -1.30 -0.10
O9 1.00 0.02 -0.36
C10 2.25 0.51 -0.06
C11 2.98 0.06 1.03
C12 4.23 0.63 1.29
C13 4.73 1.64 0.48
C14 3.97 2.09 -0.60
C15 2.73 1.53 -0.88
C16 -1.94 0.19 -0.34
C17 -3.21 0.73 -0.42
H18 -5.04 -2.08 0.13
H19 -2.78 -3.04 0.27
H20 -0.47 -2.90 0.14
H21 1.66 -1.92 -0.02
H22 2.58 -0.70 1.68
H23 4.80 0.28 2.13
H24 5.69 2.07 0.68
H25 4.35 2.88 -1.24
H26 2.13 1.86 -1.71
H27 -1.08 0.83 -0.48
H28 -3.35 1.78 -0.61

Bonds of each atom but hydrogen, with their lengths:
N1: C2 1.16
C2: N1 1.16, C3 1.42
C3: C2 1.42, C4 1.40, C17 1.40
C4: C3 1.40, C5 1.38, H18 1.08
C5: C4 1.38, C6 1.40, H19 1.08
C6: C5 1.40, C7 1.46, C16 1.40
C7: C6 1.46, C8 1.33, H20 1.08
C8: C7 1.33, O9 1.36, H21 1.09
O9: C8 1.36, C10 1.38
C10: O9 1.38, C11 1.39, C15 1.39
C11: C10 1.39, C12 1.40, H22 1.08
C12: C11 1.40, C13 1.39, H23 1.07
C13: C12 1.39, C14 1.40, H24 1.07
C14: C13 1.40, C15 1.39, H25 1.09
C15: C10 1.39, C14 1.39, H26 1.08
C16: C6 1.40, C17 1.38, H27 1.08
C17: C3 1.40, C16 1.38, H28 1.08

C7=C8 Z: C6 and O9 on the same side

C=C[C@@H](S/C=C\C#N)c1ccncc1:

atom x y z
C1 0.80 -0.26 2.72
C2 0.53 0.36 1.58
C3 0.17 -0.36 0.32
S4 -1.54 0.03 -0.21
C5 -2.41 -0.52 1.17
C6 -3.75 -0.53 1.27
C7 -4.60 -0.06 0.22
N8 -5.28 0.32 -0.64
C9 1.08 0.03 -0.83
C10 1.93 -0.91 -1.40
C11 2.77 -0.51 -2.43
N12 2.81 0.73 -2.93
C13 1.97 1.61 -2.38
C14 1.10 1.32 -1.34
H15 1.05 0.29 3.62
H16 0.78 -1.34 2.79
H17 0.55 1.45 1.52
H18 0.24 -1.43 0.47
H19 -1.82 -0.87 2.01
H20 -4.23 -0.88 2.17
H21 1.95 -1.93 -1.04
H22 3.45 -1.23 -2.89
H23 2.01 2.61 -2.80
H24 0.45 2.09 -0.95

Bonds of each atom but hydrogen, with their lengths:
C1: C2 1.33, H15 1.08, H16 1.08
C2: C1 1.33, C3 1.50, H17 1.09
C3: C2 1.50, S4 1.83, C9 1.52, H18 1.08
S4: C3 1.83, C5 1.72
C5: S4 1.72, C6 1.34, H19 1.08
C6: C5 1.34, C7 1.43, H20 1.08
C7: C6 1.43, N8 1.16
N8: C7 1.16
C9: C3 1.52, C10 1.39, C14 1.39
C10: C9 1.39, C11 1.39, H21 1.08
C11: C10 1.39, N12 1.34, H22 1.09
N12: C11 1.34, C13 1.34
C13: N12 1.34, C14 1.39, H23 1.09
C14: C9 1.39, C13 1.39, H24 1.08

C3 [C@@H]: H18, S4, C9 clockwise seen from C2
C5=C6 Z: S4 and C7 on the same side